Bond dissociation enthalpy by substituent, computed (gas phase, 298.15 K, from a machine-learned potential, ±0.5 kcal/mol):

substituent: molecule | product | bond dissociation enthalpy (kcal/mol)
isopropenyl: C=C(C)C=C=CCc1ccccc1 | C=C(C)C=C=[C]Cc1ccccc1 + [H] | 82.1
cyano: N#CC=C=CCc1ccccc1 | N#CC=C=[C]Cc1ccccc1 + [H] | 86.2
nitro: O=[N+]([O-])C=C=CCc1ccccc1 | O=[N+]([O-])C=C=[C]Cc1ccccc1 + [H] | 87.3
H: C=C=CCc1ccccc1 | C=C=[C]Cc1ccccc1 + [H] | 88.8
fluoromethyl: FCC=C=CCc1ccccc1 | FCC=C=[C]Cc1ccccc1 + [H] | 88.8
difluoromethyl: FC(F)C=C=CCc1ccccc1 | FC(F)C=C=[C]Cc1ccccc1 + [H] | 89.2

methylthio: CCCCCCSC | CCCC[CH]CSC + [H] | 97.2
mercapto: CCCCCCS | CCCC[CH]CS + [H] | 97.7
tert-butyl: CCCCCCC(C)(C)C | CCCC[CH]CC(C)(C)C + [H] | 98.4
hydroxymethyl: CCCCCCCO | CCCC[CH]CCO + [H] | 98.8
aminomethyl: CCCCCCCN | CCCC[CH]CCN + [H] | 98.9
methyl: CCCCCCC | CC[CH]CCCC + [H] | 98.9
acetamido: CCCCCCNC(C)=O | CCCC[CH]CNC(C)=O + [H] | 99.1
methoxycarbonyl: CCCCCCC(=O)OC | CCCC[CH]CC(=O)OC + [H] | 99.2
carboxy: CCCCCCC(=O)O | CCCC[CH]CC(=O)O + [H] | 99.6
carbamoyl: CCCCCCC(N)=O | CCCC[CH]CC(N)=O + [H] | 99.6
fluoro: CCCCCCF | CCCC[CH]CF + [H] | 99.9
ethynyl: C#CCCCCCC | C#CC[CH]CCCC + [H] | 100.0

chloro: FC(F)(F)OCPCl | FC(F)(F)O[CH]PCl + [H] | 94.6
fluoro: FPCOC(F)(F)F | FP[CH]OC(F)(F)F + [H] | 94.6
trifluoromethyl: FC(F)(F)OCPC(F)(F)F | FC(F)(F)O[CH]PC(F)(F)F + [H] | 94.6
isopropyl: CC(C)PCOC(F)(F)F | CC(C)P[CH]OC(F)(F)F + [H] | 95.8
H: FC(F)(F)OCP | FC(F)(F)O[CH]P + [H] | 95.9
vinyl: C=CPCOC(F)(F)F | C=CP[CH]OC(F)(F)F + [H] | 96.4
carboxy: O=C(O)PCOC(F)(F)F | O=C(O)P[CH]OC(F)(F)F + [H] | 96.4
2-oxopropyl: CC(=O)CPCOC(F)(F)F | CC(=O)CP[CH]OC(F)(F)F + [H] | 96.8
propargyl: C#CCPCOC(F)(F)F | C#CCP[CH]OC(F)(F)F + [H] | 96.8
carboxymethyl: O=C(O)CPCOC(F)(F)F | O=C(O)CP[CH]OC(F)(F)F + [H] | 96.9